## Effects of one substituent, calculated (gas phase, 298.15 K, ±0.5 kcal/mol)

### Bond dissociation enthalpy

substituent: molecule | product | bond dissociation enthalpy (kcal/mol)
- hydroxy: CC(=O)OC(C)CO | [CH2]C(CO)OC(C)=O + [H] | 103.2
- 4-pyridyl: CC(=O)OC(C)Cc1ccncc1 | [CH2]C(Cc1ccncc1)OC(C)=O + [H] | 103.1
- dihydroxyboryl: CC(=O)OC(C)CB(O)O | [CH2]C(CB(O)O)OC(C)=O + [H] | 102.8
- 2-thienyl: CC(=O)OC(C)Cc1cccs1 | [CH2]C(Cc1cccs1)OC(C)=O + [H] | 103.0
- ethyl: CCCC(C)OC(C)=O | [CH2]C(CCC)OC(C)=O + [H] | 102.9

- formyl: CC(C=[N+]=[N-])CC=O | [CH2]C(C=[N+]=[N-])CC=O + [H] | 102.9
- methylsulfonyl: CC(C=[N+]=[N-])CS(C)(=O)=O | [CH2]C(C=[N+]=[N-])CS(C)(=O)=O + [H] | 102.3
- methoxycarbonyl: COC(=O)CC(C)C=[N+]=[N-] | [CH2]C(C=[N+]=[N-])CC(=O)OC + [H] | 101.8
- cyclopropyl: CC(C=[N+]=[N-])CC1CC1 | [CH2]C(C=[N+]=[N-])CC1CC1 + [H] | 101.8
- H: CC(C)C=[N+]=[N-] | [CH2]C(C)C=[N+]=[N-] + [H] | 102.0

### Oxime formation with NO

substituent: molecule | product | reaction enthalpy (kcal/mol)
- methoxy: COCC(=O)CN(C)C | COCC(CN(C)C)=NO + O | -12.1
- cyclopropyl: CN(C)CC(=O)CC1CC1 | CN(C)CC(CC1CC1)=NO + O | -11.6
- methoxycarbonyl: COC(=O)CC(=O)CN(C)C | COC(=O)CC(CN(C)C)=NO + O | -11.2
- phenyl: CN(C)CC(=O)Cc1ccccc1 | CN(C)CC(Cc1ccccc1)=NO + O | -11.0
- trifluoromethyl: CN(C)CC(=O)CC(F)(F)F | CN(C)CC(CC(F)(F)F)=NO + O | -13.2